Calculated heats of reaction (isolated molecules, 298.15 K, machine-learned potential, ±0.7 kcal/mol)

reaction,type,heat of reaction (kcal/mol),Gibbs energy of reaction (kcal/mol),log10 K
CC(C)(C)CNC(=O)NCBr + O → CC(C)(C)CN + O=C(O)NCBr,hydrolysis of the C(=O)-N bond,6.0,3.8,-2.8
CC(C)(C)CNC(=O)NCBr + ClCl → CC(C)(CCl)CNC(=O)NCBr + Cl,chlorination of a saturated carbon,-28.2,-27.6,20.2
CC(C)(C)CNC(=O)NCBr + ClCl → CC(C)(C)CNC(=O)NC(Cl)Br + Cl,chlorination of a saturated carbon,-24.9,-24.7,18.1
CC(C)(C)CNC(=O)NCBr + Cl → CC(C)(C)CNC(=O)NCCl + Br,exchange of bromine for chlorine,2.4,1.8,-1.3